## Bond strengths (computed, isolated molecules, 298.15 K, from a machine-learned potential, ±0.5 kcal/mol)

### C=COS(C)(=O)=O

bond	radicals formed	bond dissociation enthalpy (kcal/mol)
O-S	C=C[O] + C[S](=O)=O	56.0
C-S	C=CO[S](=O)=O + [CH3] (methyl radical)	77.8
C-O	[CH]=C (vinyl radical) + CS([O])(=O)=O	97.8
C-H	[CH2]S(=O)(=O)OC=C + [H] (hydrogen atom)	103.8
C-H	C=[C]OS(C)(=O)=O + [H] (hydrogen atom)	111.3
C-H	[CH]=COS(C)(=O)=O + [H] (hydrogen atom)	114.0

### CC(C)c1cnc(OC=O)c(SCNS(=O)(=O)c2ccccc2)n1

bond	radicals formed	bond dissociation enthalpy (kcal/mol)
C-O	CC(C)c1cnc([O])c(SCNS(=O)(=O)c2ccccc2)n1 + [CH]=O (formyl radical)	73.3
C-S	CC(C)c1cnc(OC=O)c([S])n1 + [CH2]NS(=O)(=O)c1ccccc1	74.4
C-C	[CH3] (methyl radical) + C[CH]c1cnc(OC=O)c(SCNS(=O)(=O)c2ccccc2)n1	77.7
N-S	CC(C)c1cnc(OC=O)c(SC[NH])n1 + O=[S](=O)c1ccccc1	77.9
C-H	C[C](C)c1cnc(OC=O)c(SCNS(=O)(=O)c2ccccc2)n1 + [H] (hydrogen atom)	86.4
C-N	[CH2]Sc1nc(C(C)C)cnc1OC=O + [NH]S(=O)(=O)c1ccccc1	87.4
C-S	CC(C)c1cnc(OC=O)c(SCN[S](=O)=O)n1 + [c]1ccccc1 (phenyl radical)	87.5
C-S	CC(C)c1cnc(OC=O)[c]n1 + O=S(=O)(NC[S])c1ccccc1	91.8
C-H	CC(C)c1cnc(O[C]=O)c(SCNS(=O)(=O)c2ccccc2)n1 + [H] (hydrogen atom)	97.5
C-H	CC(C)c1cnc(OC=O)c(S[CH]NS(=O)(=O)c2ccccc2)n1 + [H] (hydrogen atom)	97.9
C-O	CC(C)c1cn[c]c(SCNS(=O)(=O)c2ccccc2)n1 + [O]C=O	101.3
C-H	[CH2]C(C)c1cnc(OC=O)c(SCNS(=O)(=O)c2ccccc2)n1 + [H] (hydrogen atom)	102.0
C-C	C[CH]C (isopropyl radical) + O=COc1nc[c]nc1SCNS(=O)(=O)c1ccccc1	102.2
N-H	CC(C)c1cnc(OC=O)c(SC[N]S(=O)(=O)c2ccccc2)n1 + [H] (hydrogen atom)	105.7
C-H	CC(C)c1[c]nc(OC=O)c(SCNS(=O)(=O)c2ccccc2)n1 + [H] (hydrogen atom)	109.9
C-H	CC(C)c1cnc(OC=O)c(SCNS(=O)(=O)c2cc[c]cc2)n1 + [H] (hydrogen atom)	113.0
C-H	CC(C)c1cnc(OC=O)c(SCNS(=O)(=O)c2c[c]ccc2)n1 + [H] (hydrogen atom)	113.7
C-H	CC(C)c1cnc(OC=O)c(SCNS(=O)(=O)c2[c]cccc2)n1 + [H] (hydrogen atom)	114.6

### N#Cc1ccc(C2CC(=O)NC2=O)cc1

bond	radicals formed	bond dissociation enthalpy (kcal/mol)
C-H	N#Cc1ccc([C]2CC(=O)NC2=O)cc1 + [H] (hydrogen atom)	80.5
C-H	N#Cc1ccc(C2[CH]C(=O)NC2=O)cc1 + [H] (hydrogen atom)	94.9
C-C	N#Cc1cc[c]cc1 + O=C1[CH]CC(=O)N1	95.7
C-H	N#Cc1c[c]c(C2CC(=O)NC2=O)cc1 + [H] (hydrogen atom)	112.4
C-H	N#Cc1[c]cc(C2CC(=O)NC2=O)cc1 + [H] (hydrogen atom)	114.7
N-H	N#Cc1ccc(C2CC(=O)[N]C2=O)cc1 + [H] (hydrogen atom)	122.7
C-C	[C]#N + O=C1CC(c2cc[c]cc2)C(=O)N1	133.4

### CC=CC(N)=O

bond	radicals formed	bond dissociation enthalpy (kcal/mol)
C-H	[CH2]C=CC(N)=O + [H] (hydrogen atom)	85.9
C-N	CC=C[C]=O + [NH2] (amino radical)	97.5
C-C	[CH]=CC + N[C]=O	100.1
C-C	[CH3] (methyl radical) + [CH]=CC(N)=O	102.4
C-H	C[C]=CC(N)=O + [H] (hydrogen atom)	107.9
C-H	CC=[C]C(N)=O + [H] (hydrogen atom)	110.5
N-H	CC=CC([NH])=O + [H] (hydrogen atom)	111.1